## Reaction enthalpies from bond strengths (computed, gas phase, 298.15 K, bond dissociation enthalpies in kJ/mol, from a machine-learned potential, ±2 kJ/mol)

CC(=O)OC=CC=C=O + ammonia (N) -> NC=C=O + vinyl acetate (C=COC(C)=O)
Broken: C-C in CC(=O)OC=CC=C=O 461.4, N-H in ammonia (N) 448.6
Formed: C-N in NC=C=O 350.0, C-H in vinyl acetate (C=COC(C)=O) 477.4
ΔH = 910.0 - 827.4 = 82.6 kJ/mol